Electron affinities of radicals, calculated (isolated molecules, 298.15 K, from a machine-learned potential, ±2 kJ/mol)

radical: anion, electron affinity (kJ/mol)
C(#CC1CC[N]C1)c1ccccn1: C(#CC1CC[N-]C1)c1ccccn1, 101
C[CH]C(=O)Nc1cccc(C(=O)OC)c1: C[CH-]C(=O)Nc1cccc(C(=O)OC)c1, 177
O=C1[CH]C(C(F)(F)F)CC=C1: O=C1C=CCC(C(F)(F)F)[CH-]1, 208
N#CN[N]c1c(N)nsc1C(=O)O: N#CN[N-]c1c(N)nsc1C(=O)O, 259
CCC(=O)[N]c1cccc(C(=O)OC)c1: CCC(=O)[N-]c1cccc(C(=O)OC)c1, 279
N#C[N]Nc1c(N)nsc1C(=O)O: N#C[N-]Nc1c(N)nsc1C(=O)O, 279
N#CNNc1c([NH])nsc1C(=O)O: N#CNNc1c([NH-])nsc1C(=O)O, 285